## Computed bond dissociation enthalpy by substituent (isolated molecules, 298.15 K, machine-learned potential, ±0.5 kcal/mol)

substituent: molecule; product; bond dissociation enthalpy (kcal/mol)
isopropyl: CC(C)c1ncc(N(C)C)cn1; CC(C)c1n[c]c(N(C)C)cn1 + [H]; 103.3
vinyl: C=Cc1ncc(N(C)C)cn1; C=Cc1n[c]c(N(C)C)cn1 + [H]; 103.3
methyl: Cc1ncc(N(C)C)cn1; Cc1n[c]c(N(C)C)cn1 + [H]; 103.4
dimethylamino: CN(C)c1cnc(N(C)C)nc1; CN(C)c1[c]nc(N(C)C)nc1 + [H]; 103.7
cyano: CN(C)c1cnc(C#N)nc1; CN(C)c1[c]nc(C#N)nc1 + [H]; 105.0

ethyl: CCc1ccnc(C(C)=O)n1; CCc1[c]cnc(C(C)=O)n1 + [H]; 114.2
vinyl: C=Cc1ccnc(C(C)=O)n1; C=Cc1[c]cnc(C(C)=O)n1 + [H]; 114.3
H: CC(=O)c1ncccn1; CC(=O)c1nc[c]cn1 + [H]; 114.6
hydroxy: CC(=O)c1nccc(O)n1; CC(=O)c1nc[c]c(O)n1 + [H]; 116.2
carboxy: CC(=O)c1nccc(C(=O)O)n1; CC(=O)c1nc[c]c(C(=O)O)n1 + [H]; 117.3

tert-butyl: CC(C)(C)CNC[N+](=O)[O-]; CC(C)(C)[CH]NC[N+](=O)[O-] + [H]; 94.6
aminomethyl: NCCNC[N+](=O)[O-]; NC[CH]NC[N+](=O)[O-] + [H]; 94.8
H: CNC[N+](=O)[O-]; [CH2]NC[N+](=O)[O-] + [H]; 95.3
chloro: O=[N+]([O-])CNCCl; O=[N+]([O-])CN[CH]Cl + [H]; 95.5
acetoxy: CC(=O)OCNC[N+](=O)[O-]; CC(=O)O[CH]NC[N+](=O)[O-] + [H]; 97.6